**Calculated torsional energies of CC(=O)C1=NNCC1 (isolated molecules, the rest relaxed at each angle, atoms numbered as in the SMILES, hydrogens last, machine-learned potential, ±0.004 eV)**

| C1-C2-C4-N5 angle (degrees) | torsional energy (eV) |
| --- | --- |
| 0 | 0.000 |
| 60 | 0.209 |
| 120 | 0.350 |
| 180 | 0.274 |
| 240 | 0.350 |
| 300 | 0.209 |